**Geometry and vibrations (calculated, gas phase, Å, at the energy minimum)**

CC(=O)O[C@@H](CN)COC(F)(F)F, C6H10F3NO3:

Harmonic vibrations (cm^-1): 19, 38, 45, 62, 87, 93, 128, 167, 198, 238, 242, 269, 324, 419, 440, 451, 475, 585, 612, 626, 644, 677, 694, 846, 872, 892, 942, 956, 980, 1036, 1072, 1078, 1098, 1124, 1170, 1190, 1212, 1268, 1273, 1282, 1304, 1320, 1373, 1395, 1416, 1433, 1458, 1480, 1488, 1510, 1517, 1658, 1803, 3026, 3067, 3078, 3086, 3107, 3142, 3154, 3183, 3512, 3599
Zero-point energy: 110.0 kcal/mol
Entropy at 298.15 K (vibrations below 60 cm^-1 counted as 60): 502.4 J/(mol K)
Rotational constants (GHz): 1.127, 0.427, 0.358

23
CC(=O)O[C@@H](CN)COC(F)(F)F C6H10F3NO3
C 0.298 -3.187 0.638
C 0.497 -2.074 -0.346
O 1.085 -2.160 -1.392
O -0.072 -0.933 0.101
C 0.114 0.231 -0.727
C -0.994 0.309 -1.758
N -2.283 0.495 -1.099
C 0.109 1.415 0.203
O 1.339 1.361 0.946
C 1.462 2.289 1.898
F 2.631 2.127 2.491
F 0.505 2.205 2.830
F 1.408 3.536 1.411
H 0.665 -4.113 0.212
H -0.755 -3.276 0.893
H 0.841 -2.956 1.552
H 1.078 0.149 -1.226
H -0.930 -0.583 -2.388
H -0.802 1.174 -2.394
H -3.015 0.614 -1.786
H -2.516 -0.332 -0.564
H 0.072 2.338 -0.375
H -0.739 1.375 0.880

C=C[C@@H](N)O/C=C/CCl, C6H10ClNO:

Harmonic vibrations (cm^-1): 53, 55, 112, 123, 157, 223, 306, 318, 350, 376, 405, 445, 585, 663, 695, 719, 813, 828, 872, 906, 948, 961, 965, 1016, 1112, 1122, 1162, 1184, 1232, 1251, 1283, 1314, 1331, 1374, 1384, 1427, 1460, 1494, 1668, 1696, 1705, 3033, 3091, 3152, 3159, 3179, 3181, 3207, 3254, 3519, 3612
Zero-point energy: 97.9 kcal/mol
Entropy at 298.15 K (vibrations below 60 cm^-1 counted as 60): 420.6 J/(mol K)
Rotational constants (GHz): 2.818, 0.605, 0.535

19
C=C[C@@H](N)O/C=C/CCl C6H10ClNO
C 0.857 0.542 1.993
C 0.868 1.381 0.963
C 1.035 0.971 -0.472
N 2.234 1.546 -0.988
O 1.074 -0.460 -0.627
C -0.102 -1.125 -0.651
C -1.326 -0.659 -0.384
C -2.501 -1.555 -0.493
Cl -3.238 -1.872 1.125
H 0.939 -0.526 1.850
H 0.756 0.909 3.004
H 0.781 2.450 1.114
H 0.195 1.335 -1.071
H 3.032 1.241 -0.447
H 2.376 1.280 -1.952
H 0.051 -2.159 -0.933
H -1.496 0.351 -0.042
H -3.302 -1.125 -1.087
H -2.232 -2.525 -0.902